Reaction thermochemistry (calculated, isolated molecules, 298.15 K, ±4 kJ/mol):

reaction,type,reaction enthalpy (kJ/mol),Gibbs energy of reaction (kJ/mol)
C[Si](C)(C)N1CCCS1 + ClCl (chlorine) → C[Si](C)(C)N1SCCC1Cl + Cl (hydrogen chloride),chlorination of a saturated carbon,-141.5,-139.5
C[Si](C)(C)N1CCCS1 + ClCl (chlorine) → C[Si](C)(C)N1CC(Cl)CS1 + Cl (hydrogen chloride),chlorination of a saturated carbon,-126.5,-122.5
C[Si](C)(C)N1CCc2cnoc2C1 + O[N+](=O)[O-] (nitric acid) → C[Si](C)(C)N1CCc2c([N+](=O)[O-])noc2C1 + O (water),nitration of the aromatic ring with nitric acid,-97.7,-91.4
C[Si](C)(C)N1CCc2cnoc2C1 + ClCl (chlorine) → C[Si](C)(C)N1CCc2c(Cl)noc2C1 + Cl (hydrogen chloride),chlorination of the aromatic ring,-114.9,-112.5
C[Si](C)(C)NC(=O)C1C(NCC2CCCCC2)C1C(N)=O + C (methane) → CC1CCCCC1 (methylcyclohexane) + CNC1C(C(N)=O)C1C(=O)N[Si](C)(C)C,exchange of groups with methane,18.1,2.3
C[Si](C)(C)NC(=O)C1C(NCC2CCCCC2)C1C(N)=O + O (water) → C[Si](C)(C)NC(=O)C1C(NCC2CCCCC2)C1C(=O)O + N (ammonia),hydrolysis of the C(=O)-N bond,12.0,11.0